## Conformers of ON[C@H]1CSCN[C@@H]1NNC(F)(F)F (computed, isolated molecules, atoms numbered as in the SMILES, hydrogens last, from a machine-learned potential, ±0.004 eV)

conformer: shape | ΔE (eV)
- 1: H15-O1-N2-C3 -121°; O1-N2-C3-C4 170°; N7-C8-N9-N10 68°; C8-N9-N10-C11 58°; N9-N10-C11-F12 -72°; N2 on C3 equatorial; N9 on C8 equatorial; hydrogen bond N9-H···O1 1.99 Å | 0.000
- 2: H15-O1-N2-C3 -120°; O1-N2-C3-C4 176°; N7-C8-N9-N10 64°; C8-N9-N10-C11 -128°; N9-N10-C11-F12 174°; N2 on C3 equatorial; N9 on C8 equatorial; hydrogen bond N9-H···O1 2.01 Å | 0.016
- 3: H15-O1-N2-C3 127°; O1-N2-C3-C4 -71°; N7-C8-N9-N10 165°; C8-N9-N10-C11 -89°; N9-N10-C11-F12 -53°; N2 on C3 equatorial; N9 on C8 equatorial | 0.016
- 4: H15-O1-N2-C3 -127°; O1-N2-C3-C4 62°; N7-C8-N9-N10 47°; C8-N9-N10-C11 -121°; N9-N10-C11-F12 -67°; N2 on C3 equatorial; N9 on C8 equatorial | 0.027
- 5: H15-O1-N2-C3 128°; O1-N2-C3-C4 -83°; N7-C8-N9-N10 57°; C8-N9-N10-C11 61°; N9-N10-C11-F12 -67°; N2 on C3 equatorial; N9 on C8 equatorial | 0.030